Interaction energies (calculated, gas phase, molecules kept rigid in the shapes that they have in contact, zero with the same shapes far apart, ±0.4 kJ/mol)

**dimethyl sulfoxide (CS(C)=O) and dimethyl sulfone (CS(C)(=O)=O), S···S**

| distance (Å) | interaction energy (kJ/mol) |
| --- | --- |
| 3.99 | -29 |
| 4.19 | -44 |
| 4.39 | -48 |
| 4.59 | -46 |
| 4.79 | -41 |
| 5.09 | -33 |
| 5.39 | -26 |
| 5.89 | -17 |
| 6.39 | -12 |
| 7.39 | -6 |
| 8.39 | -4 |
| 10.39 | -2 |

**C#CNC(N)=S and acetylene (C#C), S···C**

| distance (Å) | interaction energy (kJ/mol) |
| --- | --- |
| 3.29 | -12 |
| 3.49 | -19 |
| 3.69 | -21 |
| 3.89 | -20 |
| 4.09 | -18 |
| 4.39 | -14 |
| 4.69 | -10 |
| 5.19 | -6 |
| 5.69 | -4 |
| 6.69 | -1 |
| 7.69 | -1 |
| 9.69 | 0 |

**C1=CCC=CC1 and dimethyl sulfide (CSC), C···S**

| distance (Å) | interaction energy (kJ/mol) |
| --- | --- |
| 3.28 | -8 |
| 3.48 | -14 |
| 3.68 | -16 |
| 3.88 | -15 |
| 4.08 | -13 |
| 4.38 | -10 |
| 4.68 | -8 |
| 5.18 | -4 |
| 5.68 | -3 |
| 6.68 | -1 |
| 7.68 | -1 |
| 9.68 | 0 |

**hydrogen sulfide (S) and OC=O, S···H**

| distance (Å) | interaction energy (kJ/mol) |
| --- | --- |
| 2.00 | -11 |
| 2.20 | -21 |
| 2.40 | -23 |
| 2.60 | -22 |
| 2.80 | -19 |
| 3.10 | -15 |
| 3.40 | -11 |
| 3.90 | -7 |
| 4.40 | -4 |
| 5.40 | -2 |
| 6.40 | -1 |
| 8.40 | 0 |